Computed bonds broken and formed (gas phase, 298.15 K, bond dissociation enthalpies in kJ/mol, from a machine-learned potential, ±2 kJ/mol)

CC(=O)OC1CC(=O)N(S)C1 + C -> COC1CC(=O)N(S)C1 + CC=O: ΔH 136 kJ/mol
  broken: O-C in CC(=O)OC1CC(=O)N(S)C1 419, C-H in C 438
  formed: O-C in COC1CC(=O)N(S)C1 348, C-H in CC=O 373